Distorted molecules: calculated positions (Å) and forces (eV/Å, ±0.009); atoms in the order of the SMILES, hydrogens last

# C#CCC(=O)C(=O)COc1ccccc1

Energy above the relaxed shape: 5.859 eV

atom x y z Fx Fy Fz
C1 0.795 -1.043 1.810 19.026 7.667 -10.843
C2 2.046 -0.677 1.280 -14.382 -4.940 8.114
C3 2.912 -0.195 0.438 11.070 0.697 -5.144
C4 2.595 0.126 -0.981 -3.277 1.277 -2.236
O5 2.848 -0.311 -2.104 0.379 0.373 2.823
C6 1.568 1.351 -0.936 0.584 3.804 0.841
O7 1.783 2.370 -0.184 -0.767 -4.009 -2.698
C8 0.376 1.297 -1.952 2.098 -4.465 3.625
O9 -0.276 0.026 -1.696 0.612 0.133 -1.294
C10 -1.097 -0.186 -0.643 0.534 2.456 0.519
C11 -1.271 0.868 0.349 1.516 0.665 -4.186
C12 -2.212 0.640 1.253 -0.581 -1.839 2.719
C13 -2.763 -0.632 1.497 0.541 0.152 -2.095
C14 -2.514 -1.629 0.579 0.860 1.965 -1.374
C15 -1.743 -1.397 -0.579 -0.095 2.502 3.344
H16 0.130 -1.384 2.281 -9.357 -4.839 6.760
H17 3.937 -0.998 0.228 -2.655 1.620 0.901
H18 3.576 0.733 0.700 -1.500 -1.236 0.267
H19 0.631 1.276 -2.929 1.671 -0.729 -2.951
H20 -0.231 2.068 -1.940 -3.161 3.886 1.212
H21 -0.821 1.913 0.145 -0.649 -2.054 0.702
H22 -2.315 1.251 2.085 -0.535 1.842 0.938
H23 -3.497 -0.713 2.228 -0.890 -0.411 1.350
H24 -2.964 -2.535 0.492 -1.542 -2.535 0.872
H25 -1.591 -2.148 -1.238 0.498 -1.983 -2.165

# C=CC/C=C/[C@@H](CC=C)OC=C

Energy above the relaxed shape: 1.236 eV

atom x y z Fx Fy Fz
C1 1.118 3.613 0.391 -0.028 -0.034 0.003
C2 0.279 3.756 -0.634 0.100 -0.143 0.129
C3 -0.453 2.637 -1.323 -2.000 2.087 -0.238
C4 -0.213 1.322 -0.872 10.013 0.435 -3.332
C5 -0.779 0.373 -0.307 -4.532 -3.364 2.786
C6 -0.308 -0.974 0.143 0.224 0.015 -0.145
C7 -0.282 -1.071 1.665 -0.016 0.053 -0.006
C8 0.262 -2.378 2.151 0.015 0.013 -0.029
C9 1.336 -2.489 2.932 -0.011 0.040 0.003
O10 -1.203 -2.001 -0.291 0.032 0.131 0.033
C11 -1.137 -2.388 -1.589 0.029 0.011 -0.035
C12 -0.336 -1.934 -2.553 -0.037 0.001 0.027
H13 1.336 2.642 0.814 -0.004 0.001 -0.016
H14 1.601 4.470 0.836 -0.003 -0.007 -0.013
H15 0.085 4.751 -1.019 -0.016 -0.066 -0.051
H16 -0.319 2.755 -2.402 0.059 -0.255 0.077
H17 -1.525 2.742 -1.140 -0.342 0.776 -0.211
H18 1.026 1.011 -1.140 -3.004 0.810 0.667
H19 -1.813 0.609 -0.074 -0.501 -0.529 0.372
H20 0.692 -1.180 -0.252 0.013 0.048 -0.022
H21 -1.306 -0.931 2.020 0.001 0.005 -0.001
H22 0.319 -0.248 2.053 0.001 0.003 -0.003
H23 -0.260 -3.269 1.824 -0.009 -0.011 0.000
H24 1.698 -3.453 3.257 0.006 -0.020 0.004
H25 1.875 -1.614 3.271 -0.001 -0.014 -0.008
H26 -1.854 -3.175 -1.773 -0.009 -0.015 0.004
H27 -0.417 -2.385 -3.529 -0.001 -0.002 -0.008
H28 0.374 -1.136 -2.417 0.022 0.032 0.014